# Bond dissociation enthalpies of COC(=O)C1CCC(Cl)C1, calculated (isolated molecules, 298.15 K, from a machine-learned potential, ±2 kJ/mol)

bond,radicals formed,bond dissociation enthalpy (kJ/mol)
C-O,C[O] (methoxy radical) + O=[C]C1CCC(Cl)C1,421.1
C-H,[CH2]OC(=O)C1CCC(Cl)C1 + [H] (hydrogen atom),416.9
C-H,COC(=O)C1[CH]CC(Cl)C1 + [H] (hydrogen atom),408.6
C-H,COC(=O)C1[CH]C(Cl)CC1 + [H] (hydrogen atom),403.8
C-H,COC(=O)C1C[CH]C(Cl)C1 + [H] (hydrogen atom),403.0
C-H,COC(=O)C1CC[C](Cl)C1 + [H] (hydrogen atom),402.3
C-C,CO[C]=O + ClC1C[CH]CC1,380.2
C-H,COC(=O)[C]1CCC(Cl)C1 + [H] (hydrogen atom),375.1
C-O,[CH3] (methyl radical) + [O]C(=O)C1CCC(Cl)C1,367.9
C-Cl,COC(=O)C1C[CH]CC1 + [Cl] (chlorine atom),349.9